## Reaction enthalpies from bond strengths (computed, gas phase, 298.15 K, bond dissociation enthalpies in kJ/mol, from a machine-learned potential, ±1.9 kJ/mol)

COC1(C)CCS1 + hydrogen chloride, Cl -> chloromethane, CCl + COC1CCS1: ΔH 48.0 kJ/mol
  broken: C-C in COC1(C)CCS1 354.4, Cl-H in hydrogen chloride, Cl 431.1
  formed: C-Cl in chloromethane, CCl 349.7, C-H in COC1CCS1 387.8

Fc1nn[nH]c1S + methane, C -> fluoromethane, CF + Sc1cnn[nH]1: ΔH 14.2 kJ/mol
  broken: F-C in Fc1nn[nH]c1S 541.0, C-H in methane, C 438.0
  formed: F-C in fluoromethane, CF 461.5, C-H in Sc1cnn[nH]1 503.3